Reaction enthalpies from bond strengths, calculated (gas phase, 298.15 K, bond dissociation enthalpies in kcal/mol, from a machine-learned potential, ±0.8 kcal/mol):

CP(C)c1ccc([N+](=O)[O-])c(Nc2cc(C(C)(C)C)c(F)cn2)c1 + C → CC + CC(C)c1cc(Nc2cc(P(C)C)ccc2[N+](=O)[O-])ncc1F: ΔH 3.5 kcal/mol
  broken: C-C in CP(C)c1ccc([N+](=O)[O-])c(Nc2cc(C(C)(C)C)c(F)cn2)c1 77.6, C-H in C 104.7
  formed: C-C in CC 90.0, C-H in CC(C)c1cc(Nc2cc(P(C)C)ccc2[N+](=O)[O-])ncc1F 88.8